# Effects of one substituent (calculated, gas phase, 298.15 K, ±0.5 kcal/mol)

## Bond dissociation enthalpy

{"substituent": "carbamoyl", "molecule": "NC(=O)c1ccc(C(=O)O)cc1", "product": "NC(=O)c1[c]cc(C(=O)O)cc1 + [H]", "bond_dissociation_enthalpy_kcal_per_mol": 111.2}
{"substituent": "acetyl", "molecule": "CC(=O)c1ccc(C(=O)O)cc1", "product": "CC(=O)c1[c]cc(C(=O)O)cc1 + [H]", "bond_dissociation_enthalpy_kcal_per_mol": 112.2}
{"substituent": "phenyl", "molecule": "O=C(O)c1ccc(-c2ccccc2)cc1", "product": "O=C(O)c1c[c]c(-c2ccccc2)cc1 + [H]", "bond_dissociation_enthalpy_kcal_per_mol": 112.9}
{"substituent": "methyl", "molecule": "Cc1ccc(C(=O)O)cc1", "product": "Cc1[c]cc(C(=O)O)cc1 + [H]", "bond_dissociation_enthalpy_kcal_per_mol": 112.9}
{"substituent": "ethyl", "molecule": "CCc1ccc(C(=O)O)cc1", "product": "CCc1[c]cc(C(=O)O)cc1 + [H]", "bond_dissociation_enthalpy_kcal_per_mol": 112.9}
{"substituent": "acetamido", "molecule": "CC(=O)Nc1ccc(C(=O)O)cc1", "product": "CC(=O)Nc1[c]cc(C(=O)O)cc1 + [H]", "bond_dissociation_enthalpy_kcal_per_mol": 113.4}
{"substituent": "difluoromethyl", "molecule": "O=C(O)c1ccc(C(F)F)cc1", "product": "O=C(O)c1c[c]c(C(F)F)cc1 + [H]", "bond_dissociation_enthalpy_kcal_per_mol": 113.7}
{"substituent": "cyano", "molecule": "N#Cc1ccc(C(=O)O)cc1", "product": "N#Cc1[c]cc(C(=O)O)cc1 + [H]", "bond_dissociation_enthalpy_kcal_per_mol": 114.9}

{"substituent": "vinyl", "molecule": "C=CCNC(=O)OC", "product": "C=CC[N]C(=O)OC + [H]", "bond_dissociation_enthalpy_kcal_per_mol": 108.3}
{"substituent": "carbamoyl", "molecule": "COC(=O)NCC(N)=O", "product": "COC(=O)[N]CC(N)=O + [H]", "bond_dissociation_enthalpy_kcal_per_mol": 108.8}
{"substituent": "hydroxy", "molecule": "COC(=O)NCO", "product": "COC(=O)[N]CO + [H]", "bond_dissociation_enthalpy_kcal_per_mol": 109.1}
{"substituent": "methoxy", "molecule": "COCNC(=O)OC", "product": "COC[N]C(=O)OC + [H]", "bond_dissociation_enthalpy_kcal_per_mol": 109.4}
{"substituent": "acetyl", "molecule": "COC(=O)NCC(C)=O", "product": "COC(=O)[N]CC(C)=O + [H]", "bond_dissociation_enthalpy_kcal_per_mol": 109.4}
{"substituent": "trifluoromethyl", "molecule": "COC(=O)NCC(F)(F)F", "product": "COC(=O)[N]CC(F)(F)F + [H]", "bond_dissociation_enthalpy_kcal_per_mol": 109.6}
{"substituent": "acetoxy", "molecule": "COC(=O)NCOC(C)=O", "product": "COC(=O)[N]COC(C)=O + [H]", "bond_dissociation_enthalpy_kcal_per_mol": 111.7}
{"substituent": "nitro", "molecule": "COC(=O)NC[N+](=O)[O-]", "product": "COC(=O)[N]C[N+](=O)[O-] + [H]", "bond_dissociation_enthalpy_kcal_per_mol": 111.7}

## Proton affinity

{"substituent": "bromo", "molecule": "CC(CBr)OC(=O)CC(F)(F)F", "product": "CC(CBr)OC(=[OH+])CC(F)(F)F", "proton_affinity_kcal_per_mol": 193.9}
{"substituent": "H", "molecule": "CC(C)OC(=O)CC(F)(F)F", "product": "CC(C)OC(=[OH+])CC(F)(F)F", "proton_affinity_kcal_per_mol": 195.5}
{"substituent": "allyl", "molecule": "C=CCCC(C)OC(=O)CC(F)(F)F", "product": "C=CCCC(C)OC(=[OH+])CC(F)(F)F", "proton_affinity_kcal_per_mol": 195.9}
{"substituent": "chloromethyl", "molecule": "CC(CCCl)OC(=O)CC(F)(F)F", "product": "CC(CCCl)OC(=[OH+])CC(F)(F)F", "proton_affinity_kcal_per_mol": 196.4}
{"substituent": "cyclopropyl", "molecule": "CC(CC1CC1)OC(=O)CC(F)(F)F", "product": "CC(CC1CC1)OC(=[OH+])CC(F)(F)F", "proton_affinity_kcal_per_mol": 198.2}
{"substituent": "acetoxy", "molecule": "CC(=O)OCC(C)OC(=O)CC(F)(F)F", "product": "CC(=O)OCC(C)OC(=[OH+])CC(F)(F)F", "proton_affinity_kcal_per_mol": 198.4}
{"substituent": "dimethylphosphino", "molecule": "CC(CP(C)C)OC(=O)CC(F)(F)F", "product": "CC(CP(C)C)OC(=[OH+])CC(F)(F)F", "proton_affinity_kcal_per_mol": 200.6}
{"substituent": "phenyl", "molecule": "CC(Cc1ccccc1)OC(=O)CC(F)(F)F", "product": "CC(Cc1ccccc1)OC(=[OH+])CC(F)(F)F", "proton_affinity_kcal_per_mol": 200.7}